Tautomeric equilibria, calculated (isolated molecules, 298.15 K, ±0.4 kcal/mol)

tautomer A,tautomer B,ΔH (A to B) (kcal/mol),ΔG (A to B) (kcal/mol)
C=CC1=CCC(=O)CN1,CCc1ccc(O)cn1,-24.5,-24.3
CCC1=NCC(=O)C=C1,CCc1ccc(O)cn1,-17.0,-16.4
C=CC1=CCC(O)=CN1,CCc1ccc(O)cn1,-31.1,-31.2
CCc1ccc(=O)[nH]c1,CCc1ccc(O)nc1,-0.9,-0.8
CC=C1C=CC(OC(C)=O)=CN1,CCc1ccc(OC(C)=O)cn1,-23.2,-22.9
C=C(O)Oc1ccc(CC)nc1,CCc1ccc(OC(C)=O)cn1,-24.6,-25.0
C=C(O)OC1=CNC(=CC)C=C1,CCc1ccc(OC(C)=O)cn1,-46.9,-47.0
C=C(O)Oc1ccc(CC)cn1,CCc1ccc(OC(C)=O)nc1,-20.6,-21.8
CCc1ccc(=S)[nH]c1,CCc1ccc(S)nc1,-1.5,-2.0
CC=C1C=CC(SC)=CN1,CCc1ccc(SC)cn1,-20.2,-19.6